**Deprotonation enthalpies of C#Cc1ccc(C)nn1 (computed, isolated molecules, 298.15 K, from a machine-learned potential, ±2 kJ/mol)**

ion formed: atom | deprotonation enthalpy (kJ/mol)
[C-]#Cc1ccc(C)nn1: C | 1528.9